**Deprotonation enthalpy by substituent, calculated (gas phase, 298.15 K, machine-learned potential, ±0.6 kcal/mol)**

| substituent | molecule | product | deprotonation enthalpy (kcal/mol) |
| --- | --- | --- | --- |
| tert-butyl | CC(C)(C)CC(CN)c1ccc([N+](=O)[O-])cc1 | CC(C)(C)CC(C[NH-])c1ccc([N+](=O)[O-])cc1 | 379.7 |
| amino | NCC(CN)c1ccc([N+](=O)[O-])cc1 | [NH-]CC(CN)c1ccc([N+](=O)[O-])cc1 | 375.3 |
| cyano | N#CCC(CN)c1ccc([N+](=O)[O-])cc1 | N#CCC(C[NH-])c1ccc([N+](=O)[O-])cc1 | 369.7 |
| ethynyl | C#CCC(CN)c1ccc([N+](=O)[O-])cc1 | C#CCC(C[NH-])c1ccc([N+](=O)[O-])cc1 | 375.8 |
| H | CC(CN)c1ccc([N+](=O)[O-])cc1 | CC(C[NH-])c1ccc([N+](=O)[O-])cc1 | 380.1 |